Calculated positions (Å) and forces (kJ/mol/Å, ±0.9), one bond to hydrogen stretched or pressed. Atoms in the order of the SMILES, hydrogens last

molecule,bond,relaxed length (Å),length (Å),"force on H, away from its neighbour (kJ/mol/Å)",energy above the relaxed shape (kJ/mol)
Cc1ccc(C[C@@](N)(C#N)CC(=O)O)cc1,C3–H20,1.082,1.406,-454.8,99.6
Cc1ccc([C@@H]2CC(=O)NC2=O)cc1,C6–H20,1.090,1.198,-251.3,15.1

# Cc1ccc(C[C@@](N)(C#N)CC(=O)O)cc1

Positions:
C1 3.692 -2.761 -0.759
C2 2.456 -1.907 -0.754
C3 1.259 -2.393 -0.226
C4 0.115 -1.607 -0.212
C5 0.132 -0.308 -0.726
C6 -1.103 0.548 -0.661
C7 -1.119 1.512 0.546
N8 -0.929 0.750 1.786
C9 -0.052 2.523 0.378
N10 0.772 3.329 0.275
C11 -2.460 2.260 0.618
C12 -3.693 1.369 0.724
O13 -4.713 1.633 0.150
O14 -3.586 0.300 1.520
C15 1.323 0.176 -1.263
C16 2.467 -0.615 -1.275
H17 4.512 -2.259 -1.269
H18 3.509 -3.709 -1.263
H19 4.013 -2.986 0.257
H20 1.210 -3.699 0.293
H21 -0.808 -2.008 0.191
H22 -1.986 -0.087 -0.580
H23 -1.208 1.149 -1.564
H24 -0.715 1.374 2.554
H25 -0.149 0.110 1.683
H26 -2.450 2.919 1.490
H27 -2.588 2.884 -0.262
H28 -2.658 0.243 1.842
H29 1.362 1.176 -1.675
H30 3.381 -0.220 -1.697

Forces:
C1 3.2 2.2 -3.8
C2 7.8 -40.1 12.9
C3 -11.9 -357.8 142.4
C4 -12.7 -31.0 15.2
C5 8.5 0.2 -3.1
C6 -2.9 -0.8 3.4
C7 1.3 -4.0 0.1
N8 -1.4 1.3 -2.3
C9 4.8 6.5 -0.6
N10 -4.2 -5.0 0.4
C11 -0.6 -1.4 1.4
C12 3.4 2.1 0.8
O13 -2.2 0.6 -2.1
O14 1.6 -2.7 1.7
C15 -0.4 2.6 -1.5
C16 -8.8 3.1 1.7
H17 -0.1 0.5 0.4
H18 -2.1 0.9 0.9
H19 -1.4 0.0 1.1
H20 17.3 422.2 -168.3
H21 1.0 2.0 -0.5
H22 0.5 0.3 -0.4
H23 0.8 -0.5 -0.5
H24 0.4 -0.2 0.7
H25 0.7 0.0 1.0
H26 -0.8 0.2 0.0
H27 -0.1 1.0 -1.0
H28 -1.9 0.6 -0.7
H29 0.0 -0.5 0.5
H30 0.1 -2.4 0.6

# Cc1ccc([C@@H]2CC(=O)NC2=O)cc1

Positions:
C1 -1.652 0.989 3.617
C2 -0.940 0.750 2.316
C3 0.335 1.265 2.092
C4 1.009 1.017 0.902
C5 0.423 0.252 -0.100
C6 1.163 -0.034 -1.383
C7 0.356 0.192 -2.670
C8 0.286 -1.154 -3.362
O9 -0.277 -1.428 -4.390
N10 1.006 -2.048 -2.588
C11 1.571 -1.508 -1.446
O12 2.254 -2.110 -0.661
C13 -0.853 -0.267 0.118
C14 -1.522 -0.020 1.310
H15 -2.732 0.947 3.486
H16 -1.395 1.962 4.032
H17 -1.377 0.232 4.352
H18 0.807 1.869 2.856
H19 2.001 1.423 0.752
H20 2.180 0.600 -1.388
H21 0.827 0.903 -3.345
H22 -0.656 0.543 -2.478
H23 1.123 -3.016 -2.844
H24 -1.333 -0.872 -0.642
H25 -2.513 -0.430 1.459

Forces:
C1 0.2 3.2 0.8
C2 3.2 -0.4 -0.4
C3 -0.6 0.3 0.4
C4 1.6 1.9 3.5
C5 9.5 5.2 -3.0
C6 189.5 119.2 -2.3
C7 6.4 5.3 0.8
C8 -1.0 -2.6 -2.5
O9 1.4 1.5 2.7
N10 -1.2 -3.7 -1.1
C11 11.0 8.9 1.5
O12 -1.3 -1.6 0.2
C13 0.3 -1.7 -2.7
C14 -3.5 -0.8 0.2
H15 -1.0 0.0 0.1
H16 -0.4 -2.1 -0.9
H17 0.1 -0.7 0.5
H18 -0.3 -0.3 -0.4
H19 -2.4 -0.9 0.0
H20 -211.7 -135.5 1.5
H21 -0.9 -1.0 -0.9
H22 -0.7 0.4 0.8
H23 -0.5 4.0 1.0
H24 0.2 0.5 0.8
H25 2.3 0.6 -0.7